Conformers, calculated (gas phase, atoms numbered as in the SMILES, hydrogens last, machine-learned potential, ±0.1 kcal/mol)

NC(=O)CCCl

conformer,shape,relative energy (kcal/mol)
1,H7-N1-C2-O3 -8°; N1-C2-C4-C5 -131°; C2-C4-C5-Cl6 69°,0.00
2,H7-N1-C2-O3 179°; N1-C2-C4-C5 -180°; C2-C4-C5-Cl6 -180°,0.23
3,H7-N1-C2-O3 -168°; N1-C2-C4-C5 35°; C2-C4-C5-Cl6 -78°,0.80

NC(=O)CCF

conformer,shape,relative energy (kcal/mol)
1,H7-N1-C2-O3 -4°; N1-C2-C4-C5 40°; C2-C4-C5-F6 -70°,0.00
2,H7-N1-C2-O3 176°; N1-C2-C4-C5 -178°; C2-C4-C5-F6 -179°,0.77

NC(=O)CCON=O

conformer,shape,relative energy (kcal/mol)
1,H9-N1-C2-O3 -2°; N1-C2-C4-C5 -48°; C2-C4-C5-O6 69°; C4-C5-O6-N7 98°; C5-O6-N7-O8 -177°; hydrogen bond N1-H···O6 2.13 Å,0.00
2,H9-N1-C2-O3 -168°; N1-C2-C4-C5 -134°; C2-C4-C5-O6 68°; C4-C5-O6-N7 95°; C5-O6-N7-O8 -178°,0.17
3,H9-N1-C2-O3 177°; N1-C2-C4-C5 177°; C2-C4-C5-O6 176°; C4-C5-O6-N7 91°; C5-O6-N7-O8 -178°,0.28
4,H9-N1-C2-O3 -10°; N1-C2-C4-C5 -75°; C2-C4-C5-O6 71°; C4-C5-O6-N7 -175°; C5-O6-N7-O8 180°,0.58
5,H9-N1-C2-O3 1°; N1-C2-C4-C5 180°; C2-C4-C5-O6 -180°; C4-C5-O6-N7 -179°; C5-O6-N7-O8 180°,0.81

NC(=O)CCOc1ccccc1

conformer,shape,relative energy (kcal/mol)
1,H13-N1-C2-O3 -3°; N1-C2-C4-C5 40°; C2-C4-C5-O6 -72°; C4-C5-O6-C7 179°; C5-O6-C7-C8 -178°,0.00
2,H13-N1-C2-O3 -164°; N1-C2-C4-C5 -124°; C2-C4-C5-O6 67°; C4-C5-O6-C7 -178°; C5-O6-C7-C8 0°,0.70
3,H13-N1-C2-O3 -2°; N1-C2-C4-C5 -180°; C2-C4-C5-O6 -179°; C4-C5-O6-C7 -180°; C5-O6-C7-C8 0°,0.98
4,H13-N1-C2-O3 0°; N1-C2-C4-C5 -38°; C2-C4-C5-O6 69°; C4-C5-O6-C7 77°; C5-O6-C7-C8 -176°,1.04